Calculated conformers (isolated molecules, atoms numbered as in the SMILES, hydrogens last, ±0.4 kJ/mol)

CC(=O)CCSSC[C@H]1CO1

| conformer | shape | ΔE (kJ/mol) |
| --- | --- | --- |
| 1 | C1-C2-C4-C5 -156°; C2-C4-C5-S6 86°; C4-C5-S6-S7 -37°; C5-S6-S7-C8 -82°; S6-S7-C8-C9 -177° | 0.00 |
| 2 | C1-C2-C4-C5 149°; C2-C4-C5-S6 -92°; C4-C5-S6-S7 53°; C5-S6-S7-C8 92°; S6-S7-C8-C9 -70° | 0.12 |
| 3 | C1-C2-C4-C5 -164°; C2-C4-C5-S6 67°; C4-C5-S6-S7 63°; C5-S6-S7-C8 -96°; S6-S7-C8-C9 -64° | 1.85 |
| 4 | C1-C2-C4-C5 -37°; C2-C4-C5-S6 -57°; C4-C5-S6-S7 -57°; C5-S6-S7-C8 90°; S6-S7-C8-C9 57° | 3.37 |
| 5 | C1-C2-C4-C5 171°; C2-C4-C5-S6 176°; C4-C5-S6-S7 60°; C5-S6-S7-C8 90°; S6-S7-C8-C9 -55° | 3.73 |

C=C(/C=C/C(C)(C)C)S(C)(=O)=O

| conformer | shape | ΔE (kJ/mol) |
| --- | --- | --- |
| 1 | C1-C2-C3-C4 -169°; C3-C4-C5-C6 -120°; C1-C2-S9-C10 -113° | 0.00 |
| 2 | C1-C2-C3-C4 40°; C3-C4-C5-C6 119°; C1-C2-S9-C10 -114° | 1.72 |